Geometry (computed, gas phase, Å, at the energy minimum)

CC(=O)[C@@H](N)C(=O)OCS(C)(=O)=O, C6H11NO5S

24
CC(=O)[C@@H](N)C(=O)OCS(C)(=O)=O
H -0.26 2.90 1.24
C 2.70 -0.51 -0.01
H 3.19 -1.31 -0.55
C -1.38 -0.72 -0.06
H -2.11 0.97 -2.80
H -2.76 0.77 -0.59
H 3.44 0.10 0.52
O 0.17 1.93 -1.08
H 0.98 -2.88 -0.28
O -1.95 -1.13 0.91
O -0.23 -1.26 -0.55
O 2.41 -2.12 2.03
C 0.46 -2.14 0.31
N -1.66 0.23 -2.28
C -1.74 0.51 -0.87
H -2.01 2.82 0.87
O 0.96 -0.10 1.86
H -1.22 1.47 1.69
H -0.20 -2.59 1.05
C -1.08 2.25 0.94
H 2.10 0.12 -0.67
H -0.69 0.24 -2.56
C -0.78 1.62 -0.38
S 1.66 -1.18 1.24

Rotational constants (GHz): 1.148, 0.528, 0.486

CSC(=O)CC(=O)c1ccco1, C8H8O3S

20
CSC(=O)CC(=O)c1ccco1
H -0.17 0.08 -2.81
H 2.93 1.85 0.62
C -2.59 -0.86 1.07
O -2.43 0.08 -1.77
H 2.86 2.77 -0.90
H 0.40 -1.22 -1.74
C -0.06 -0.23 -1.77
C -0.73 -1.52 2.09
C 3.23 1.86 -0.42
C -1.54 -0.73 0.23
H -3.61 -0.60 0.84
C -1.44 -0.26 -1.15
O 0.43 1.74 -0.48
C -2.07 -1.37 2.29
S 2.56 0.42 -1.26
H -2.60 -1.59 3.20
O -0.39 -1.14 0.84
H 0.07 -1.87 2.71
C 0.84 0.77 -1.08
H 4.31 1.80 -0.50

Rotational constants (GHz): 1.451, 0.524, 0.435

C=CCNC(=O)c1cccc(Br)c1, C10H10BrNO

23
C=CCNC(=O)c1cccc(Br)c1
H -2.03 0.68 -4.46
H -0.01 1.02 1.00
H 0.08 -2.13 -1.97
C -0.71 -0.41 -0.98
H 0.33 -1.31 2.78
H 2.23 1.32 4.08
H -1.69 1.37 -0.26
H 2.60 -0.71 1.80
C -0.18 -0.89 0.33
C -0.93 -0.81 -3.35
O 0.09 -2.07 0.52
C 2.75 0.72 3.34
C -1.91 1.14 -2.37
C 2.08 -0.11 2.53
Br -2.91 2.73 -2.54
C -0.47 -1.21 -2.10
H 3.82 0.81 3.29
C 0.59 -0.27 2.57
H -0.74 -1.42 -4.22
C -1.66 0.37 -3.49
H 0.16 0.36 3.34
N -0.03 0.06 1.29
C -1.45 0.76 -1.11

Rotational constants (GHz): 1.028, 0.248, 0.210

CC[C@@](C)(CB(O)O)[C@@H]1CC[C@H](NC(=O)CSC)N1, C12H25BN2O3S

44
CC[C@@](C)(CB(O)O)[C@@H]1CC[C@H](NC(=O)CSC)N1
H 1.17 3.78 -3.47
C -1.12 2.58 0.40
H -0.78 2.93 -2.25
H -1.30 -2.80 0.28
H 1.47 0.77 -1.02
H -1.37 0.77 -2.04
S 0.20 -5.48 2.01
H 1.23 3.87 0.74
B -2.46 1.86 -0.02
H 2.39 -6.21 2.44
H -1.81 0.16 0.52
O 1.19 -2.22 2.11
C 0.11 3.21 -1.68
C 0.41 0.87 -0.77
C 1.35 2.82 0.47
H -0.05 4.24 -1.37
C -0.56 -1.20 -1.61
H 1.83 -5.16 3.76
H 2.30 2.70 -0.04
O -3.47 2.58 -0.60
H 1.39 2.24 1.39
H 2.22 3.55 -2.09
N -0.42 -2.40 0.54
H -1.62 -1.44 -1.48
H 1.22 -1.65 -0.44
C -0.40 0.29 -1.95
N 0.07 -0.05 0.33
H -0.35 -3.70 3.54
H -4.24 2.03 -0.77
C 0.17 -1.38 -0.28
H 0.13 0.44 -2.89
H -0.16 -1.86 -2.38
H -0.93 2.28 1.44
H 2.37 -4.44 2.22
H 1.56 2.15 -2.93
H 0.72 0.01 1.10
O -2.66 0.53 0.22
C 1.34 3.16 -2.59
C 0.17 2.35 -0.41
C 0.17 -2.75 1.71
C -0.49 -3.87 2.48
H -1.56 -3.94 2.26
H -1.30 3.66 0.43
C 1.87 -5.29 2.68

Rotational constants (GHz): 0.650, 0.153, 0.142

CC[C@@](C)(CB(O)O)[C@H]1CC[C@@H](NC(=O)CSC)N1, C12H25BN2O3S

44
CC[C@@](C)(CB(O)O)[C@H]1CC[C@@H](NC(=O)CSC)N1
H 1.37 -2.35 -1.02
C 0.82 3.20 -0.77
H -1.82 0.37 -2.24
H 2.04 -0.80 2.49
C 0.58 -3.11 1.56
B -1.77 -0.77 -0.63
S -0.62 4.50 -2.74
O 1.26 3.98 0.06
N -0.69 0.42 1.04
H 0.96 0.25 3.39
H 0.85 2.61 -2.86
C 1.57 1.10 1.50
H 1.62 -4.30 0.06
H -0.02 1.33 -1.13
H -1.67 2.44 -3.39
C 1.22 -0.09 2.39
H -2.03 2.85 -1.69
H -0.71 -1.09 2.49
C 0.21 -1.87 0.74
H -0.15 2.42 1.54
H 2.07 1.90 2.04
H -0.10 -4.66 0.20
H 2.21 0.80 0.68
O -1.21 -0.22 -1.78
H 1.49 -2.90 2.14
C 0.80 -4.39 0.77
H 2.29 -1.49 0.22
H -1.85 -2.50 0.71
H -1.54 0.68 1.52
H 1.12 -0.63 -0.80
H -3.46 0.26 -0.73
H 1.03 -5.22 1.43
C -0.03 -0.71 1.73
C 0.81 3.51 -2.25
C -1.13 -2.07 0.01
O -3.07 -0.48 -0.26
H 1.68 4.13 -2.47
C 1.32 -1.56 -0.27
H -2.83 3.72 -3.01
C 0.22 1.57 0.95
H -0.22 -3.28 2.29
H -0.99 -2.81 -0.79
N 0.28 2.01 -0.43
C -1.90 3.24 -2.70

Rotational constants (GHz): 0.583, 0.203, 0.174

C1CC[C@@H]2COCS[C@@H]2COC1, C9H16O2S

28
C1CC[C@@H]2COCS[C@@H]2COC1
C -2.84 1.05 -1.44
H 2.55 -2.50 1.01
S -2.58 -0.59 -0.71
H 3.14 -0.43 1.81
H 0.94 0.54 -0.86
O 1.12 -2.00 -0.32
H -0.71 -2.06 0.63
H 1.23 0.59 2.72
H -0.54 1.81 -2.23
C -0.08 0.68 1.03
C 1.33 0.69 1.64
H 1.02 -2.03 1.75
H -0.17 2.74 -0.77
C -0.28 -1.95 -0.38
O -2.05 2.04 -0.86
H 2.72 -0.09 0.16
C 2.29 -0.38 1.12
C -0.09 0.60 -0.50
H -0.63 -2.79 -0.97
H -3.88 1.30 -1.27
C 1.73 -1.78 0.95
H -2.64 0.99 -2.52
H -0.62 1.57 1.36
H -0.65 -0.15 1.45
H 1.79 1.67 1.47
C -0.79 -0.66 -1.02
H -0.63 -0.72 -2.10
C -0.68 1.85 -1.14

Rotational constants (GHz): 1.432, 0.632, 0.499